Calculated tautomers (gas phase, 298.15 K, ±1.8 kJ/mol)

| tautomer A | tautomer B | ΔH (A to B) (kJ/mol) | ΔG (A to B) (kJ/mol) |
| --- | --- | --- | --- |
| CN(C)CC(=O)C(F)F | CN(C)C=C(O)C(F)F | 10.5 | 11.0 |
| CN(C)CC(=O)C(F)F | CN(C)CC(O)=C(F)F | 48.4 | 50.4 |
| CN(C)CC(=O)CC(=O)O | CN(C)C=C(O)C=C(O)O | 91.7 | 93.0 |
| CN(C)CC(=O)CC(=O)O | CN(C)C=C(O)CC(=O)O | 30.7 | 31.4 |
| CN(C)CC(=O)CC(=O)O | CN(C)CC(=O)C=C(O)O | 22.3 | 26.0 |
| CN(C)CC(=O)CC(=O)O | CN(C)CC(O)=CC(=O)O | -6.3 | -2.9 |
| CN(C)CC(=O)CCl | CN(C)CC(O)=CCl | 24.5 | 27.5 |
| CN(C)CC(=O)CCl | CN(C)C=C(O)CCl | 19.8 | 20.5 |